Calculated conformers (gas phase, atoms numbered as in the SMILES, hydrogens last, from a machine-learned potential, ±0.4 kJ/mol):

C#CCC/C(=N/C)S(C)(=O)=O

conformer	shape	energy above the lowest (kJ/mol)
1	C2-C3-C4-C5 53°; C3-C4-C5-N6 -111°; C4-C5-S8-C9 -109°	0.0
2	C2-C3-C4-C5 69°; C3-C4-C5-N6 16°; C4-C5-S8-C9 103°	2.7
3	C2-C3-C4-C5 -178°; C3-C4-C5-N6 100°; C4-C5-S8-C9 -110°	5.5
4	C2-C3-C4-C5 -59°; C3-C4-C5-N6 107°; C4-C5-S8-C9 -114°	6.2
5	C2-C3-C4-C5 176°; C3-C4-C5-N6 -101°; C4-C5-S8-C9 -112°	6.2

C#CCC/C(=N\C)S(C)(=O)=O

conformer	shape	energy above the lowest (kJ/mol)
1	C2-C3-C4-C5 63°; C3-C4-C5-N6 -95°; C4-C5-S8-C9 -173°	0.0
2	C2-C3-C4-C5 -178°; C3-C4-C5-N6 82°; C4-C5-S8-C9 175°	1.9

COc1ccc(COC(=S)CC(N)=O)cc1

conformer	shape	energy above the lowest (kJ/mol)
1	C1-O2-C3-C4 180°; C5-C6-C7-O8 -55°; C6-C7-O8-C9 -78°; C7-O8-C9-S10 -9°; O8-C9-C11-C12 -75°	0.0
2	C1-O2-C3-C4 -1°; C5-C6-C7-O8 -41°; C6-C7-O8-C9 -75°; C7-O8-C9-S10 -10°; O8-C9-C11-C12 -85°	0.5
3	C1-O2-C3-C4 -180°; C5-C6-C7-O8 -75°; C6-C7-O8-C9 -89°; C7-O8-C9-S10 -8°; O8-C9-C11-C12 -83°	0.8
4	C1-O2-C3-C4 1°; C5-C6-C7-O8 -93°; C6-C7-O8-C9 -172°; C7-O8-C9-S10 -3°; O8-C9-C11-C12 -71°	3.2
5	C1-O2-C3-C4 0°; C5-C6-C7-O8 -121°; C6-C7-O8-C9 -168°; C7-O8-C9-S10 -8°; O8-C9-C11-C12 -80°	8.3

Cc1ccc([C@H]2C(=O)N[C@H]2[Si](C)(C)C)cc1

conformer	shape	energy above the lowest (kJ/mol)
1	C4-C5-C6-C7 1°; N9-C10-Si11-C12 61°	0.0
2	C4-C5-C6-C7 -177°; N9-C10-Si11-C12 62°	0.1

Cc1ccc([C@H]2C(=O)N[C@@H]2[Si](C)(C)C)cc1

conformer	shape	energy above the lowest (kJ/mol)
1	C4-C5-C6-C7 -46°; N9-C10-Si11-C12 -52°	0.0
2	C4-C5-C6-C7 -29°; N9-C10-Si11-C12 -173°	0.2

CN(c1cc[nH]n1)[C@H]1CS[C@@H]2CNCN(C(N)=O)[C@H]21

conformer	shape	energy above the lowest (kJ/mol)
1	C1-N2-C3-C4 180°; C1-N2-C8-C9 -48°; C14-N15-C16-N17 35°; N15-C16-N17-H35 36°	0.0
2	C1-N2-C3-C4 -66°; C1-N2-C8-C9 48°; C14-N15-C16-N17 164°; N15-C16-N17-H35 168°	3.4
3	C1-N2-C3-C4 -25°; C1-N2-C8-C9 -75°; C14-N15-C16-N17 -171°; N15-C16-N17-H35 -168°	3.5
4	C1-N2-C3-C4 5°; C1-N2-C8-C9 -50°; C14-N15-C16-N17 -169°; N15-C16-N17-H35 -47°; hydrogen bond N17-H···N7 2.03 Å	8.6
5	C1-N2-C3-C4 -180°; C1-N2-C8-C9 -49°; C14-N15-C16-N17 36°; N15-C16-N17-H35 36°	11.7